**Computed reaction enthalpies from bond strengths (isolated molecules, 298.15 K, bond dissociation enthalpies in kcal/mol, ±0.5 kcal/mol)**

COc1ccncc1C + ammonia, N -> COc1ccncc1N + methane, C
Broken: C-C in COc1ccncc1C 104.5, N-H in ammonia, N 107.2
Formed: C-N in COc1ccncc1N 104.1, C-H in methane, C 104.7
ΔH = 211.7 - 208.8 = 2.9 kcal/mol

COc1ccncc1C=O + chloromethane, CCl -> dimethyl ether, COC + O=Cc1cnccc1Cl
Broken: O-C in COc1ccncc1C=O 103.0, C-Cl in chloromethane, CCl 83.6
Formed: O-C in dimethyl ether, COC 83.5, C-Cl in O=Cc1cnccc1Cl 94.9
ΔH = 186.6 - 178.4 = 8.2 kcal/mol

COc1ccncc1F + methane, C -> COc1ccncc1C + hydrogen fluoride, F
Broken: C-F in COc1ccncc1F 122.3, C-H in methane, C 104.7
Formed: C-C in COc1ccncc1C 104.5, F-H in hydrogen fluoride, F 136.3
ΔH = 227.0 - 240.8 = -13.8 kcal/mol

COc1ccncc1OC + water, O -> COc1cnccc1O + methanol, CO
Broken: C-O in COc1ccncc1OC 99.9, O-H in water, O 118.6
Formed: C-O in COc1cnccc1O 113.4, O-H in methanol, CO 104.7
ΔH = 218.5 - 218.1 = 0.4 kcal/mol